**Calculated reaction enthalpies from bond strengths (gas phase, 298.15 K, bond dissociation enthalpies in kcal/mol, ±0.6 kcal/mol)**

CCC1CC(=O)N(C(=O)O)C1 + BrBr (bromine) → CCC1CC(=O)N(Br)C1 + O=C(O)Br; broken N-C in CCC1CC(=O)N(C(=O)O)C1 107.2, Br-Br in BrBr (bromine) 46.0; formed N-Br in CCC1CC(=O)N(Br)C1 54.7, C-Br in O=C(O)Br 68.8; ΔH 153.2 - 123.5 = 29.7 kcal/mol

C=CCNC=CC(F)F + O (water) → C=CCO (allyl alcohol) + NC=CC(F)F; broken C-N in C=CCNC=CC(F)F 60.0, O-H in O (water) 118.6; formed C-O in C=CCO (allyl alcohol) 79.2, N-H in NC=CC(F)F 91.1; ΔH 178.6 - 170.3 = 8.3 kcal/mol

c1ccc(N2CC2c2ccncc2)cc1 + [H][H] (hydrogen) → c1ccc(N2CC2)cc1 + c1ccncc1 (pyridine); broken C-C in c1ccc(N2CC2c2ccncc2)cc1 110.2, H-H in [H][H] (hydrogen) 104.1; formed C-H in c1ccc(N2CC2)cc1 104.6, C-H in c1ccncc1 (pyridine) 111.9; ΔH 214.3 - 216.5 = -2.2 kcal/mol

CC(=O)NCS(=O)(=O)NC[N+](=O)[O-] + F (hydrogen fluoride) → CC(=O)NCS(=O)(=O)NCF + O=[NH+][O-]; broken C-N in CC(=O)NCS(=O)(=O)NC[N+](=O)[O-] 57.4, F-H in F (hydrogen fluoride) 136.3; formed C-F in CC(=O)NCS(=O)(=O)NCF 112.6, N-H in O=[NH+][O-] 70.4; ΔH 193.7 - 183.0 = 10.7 kcal/mol

C#CCc1cccc(CCO)c1 + C (methane) → C#CC (propyne) + Cc1cccc(CCO)c1; broken C-C in C#CCc1cccc(CCO)c1 112.1, C-H in C (methane) 104.7; formed C-C in C#CC (propyne) 126.2, C-H in Cc1cccc(CCO)c1 89.5; ΔH 216.8 - 215.7 = 1.1 kcal/mol